Electron affinities of radicals (calculated, gas phase, 298.15 K, ±0.02 eV):

radical: anion | electron affinity (eV)
[CH2]C(=O)OCOCC: [CH2-]C(=O)OCOCC | 2.062